**Conformers (computed, isolated molecules, atoms numbered as in the SMILES, hydrogens last, ±0.004 eV)**

COCNC(=O)[C@H](N)C(C)=O:

conformer	shape	relative energy (eV)
1	C1-O2-C3-N4 -70°; O2-C3-N4-C5 102°; C3-N4-C5-O6 3°; N4-C5-C7-N8 12°; C5-C7-N8-H19 -124°; hydrogen bond N4-H···N8 2.10 Å; hydrogen bond N8-H···O11 2.08 Å	0.000
2	C1-O2-C3-N4 -70°; O2-C3-N4-C5 101°; C3-N4-C5-O6 3°; N4-C5-C7-N8 14°; C5-C7-N8-H19 108°; hydrogen bond N4-H···N8 2.12 Å; hydrogen bond N8-H···O11 2.07 Å	0.001
3	C1-O2-C3-N4 69°; O2-C3-N4-C5 -104°; C3-N4-C5-O6 -4°; N4-C5-C7-N8 3°; C5-C7-N8-H19 -114°; hydrogen bond N4-H···N8 2.09 Å; hydrogen bond N8-H···O11 2.10 Å	0.002
4	C1-O2-C3-N4 -175°; O2-C3-N4-C5 91°; C3-N4-C5-O6 9°; N4-C5-C7-N8 15°; C5-C7-N8-H19 -129°; hydrogen bond N4-H···N8 2.11 Å; hydrogen bond N8-H···O11 2.08 Å	0.074
5	C1-O2-C3-N4 175°; O2-C3-N4-C5 -93°; C3-N4-C5-O6 -7°; N4-C5-C7-N8 8°; C5-C7-N8-H19 -126°; hydrogen bond N4-H···N8 2.11 Å; hydrogen bond N8-H···O11 2.07 Å	0.086

COCNC(=O)[C@H](N)C1CCC1:

conformer	shape	relative energy (eV)
1	C1-O2-C3-N4 68°; O2-C3-N4-C5 -101°; C3-N4-C5-O6 -3°; N4-C5-C7-N8 -15°; C5-C7-N8-H20 -84°; hydrogen bond N4-H···N8 2.13 Å	0.000
2	C1-O2-C3-N4 70°; O2-C3-N4-C5 -101°; C3-N4-C5-O6 -1°; N4-C5-C7-N8 -20°; C5-C7-N8-H20 -81°	0.007
3	C1-O2-C3-N4 -69°; O2-C3-N4-C5 98°; C3-N4-C5-O6 9°; N4-C5-C7-N8 -155°; C5-C7-N8-H20 80°	0.057
4	C1-O2-C3-N4 66°; O2-C3-N4-C5 89°; C3-N4-C5-O6 5°; N4-C5-C7-N8 -10°; C5-C7-N8-H20 -88°; hydrogen bond N4-H···N8 2.12 Å	0.088
5	C1-O2-C3-N4 177°; O2-C3-N4-C5 -90°; C3-N4-C5-O6 -10°; N4-C5-C7-N8 -35°; C5-C7-N8-H20 170°	0.138

COCNC(=O)[C@H](N)C=O:

conformer	shape	relative energy (eV)
1	C1-O2-C3-N4 -70°; O2-C3-N4-C5 102°; C3-N4-C5-O6 3°; N4-C5-C7-N8 9°; C5-C7-N8-H18 -133°; hydrogen bond N4-H···N8 2.16 Å; hydrogen bond N8-H···O10 2.16 Å	0.000
2	C1-O2-C3-N4 69°; O2-C3-N4-C5 -102°; C3-N4-C5-O6 -3°; N4-C5-C7-N8 5°; C5-C7-N8-H18 -132°; hydrogen bond N4-H···N8 2.16 Å; hydrogen bond N8-H···O10 2.16 Å	0.000
3	C1-O2-C3-N4 -68°; O2-C3-N4-C5 -89°; C3-N4-C5-O6 -5°; N4-C5-C7-N8 6°; C5-C7-N8-H18 -132°; hydrogen bond N4-H···N8 2.15 Å; hydrogen bond N8-H···O10 2.15 Å	0.069
4	C1-O2-C3-N4 -176°; O2-C3-N4-C5 93°; C3-N4-C5-O6 10°; N4-C5-C7-N8 11°; C5-C7-N8-H18 106°; hydrogen bond N4-H···N8 2.16 Å; hydrogen bond N8-H···O10 2.16 Å	0.073
5	C1-O2-C3-N4 175°; O2-C3-N4-C5 -91°; C3-N4-C5-O6 -10°; N4-C5-C7-N8 4°; C5-C7-N8-H18 -132°; hydrogen bond N4-H···N8 2.17 Å; hydrogen bond N8-H···O10 2.15 Å	0.080